Distorted molecules: computed positions (Å) and forces (eV/Å, ±0.009); atoms in the order of the SMILES, hydrogens last

COC(=O)C[C@@H](C)OP(=O)(O)O

Energy above the relaxed shape: 0.444 eV

atom	x (Å)	y (Å)	z (Å)	Fx (eV/Å)	Fy (eV/Å)	Fz (eV/Å)
C1	-1.257	-3.014	-1.973	-2.673	-0.665	1.044
O2	-0.318	-2.015	-1.955	1.915	1.785	-0.337
C3	-0.185	-1.288	-0.842	-0.451	-0.673	0.633
O4	-0.893	-1.504	0.130	0.415	0.306	-0.447
C5	0.944	-0.281	-0.927	-1.351	0.710	-0.501
C6	1.008	0.626	0.285	0.950	-0.444	0.339
C7	2.199	1.587	0.230	-2.934	1.601	-0.061
O8	-0.222	1.333	0.337	-0.711	0.571	0.754
P9	-0.888	1.585	1.794	4.136	1.489	1.725
O10	-0.004	2.278	2.807	-1.643	-1.289	-2.205
O11	-1.339	0.194	2.238	-0.616	-1.149	0.398
O12	-2.156	2.382	1.461	-1.293	0.975	-0.502
H13	-2.277	-2.585	-1.781	0.824	-0.382	-0.190
H14	-1.078	-3.729	-1.163	0.046	-0.058	-0.365
H15	-1.265	-3.464	-2.952	0.277	-0.162	-0.121
H16	1.862	-0.819	-1.074	0.464	-0.161	-0.183
H17	0.724	0.363	-1.808	0.374	-0.519	0.345
H18	1.133	0.000	1.175	-0.210	0.037	0.073
H19	2.069	2.209	-0.679	0.387	-0.258	0.506
H20	2.147	2.233	1.124	0.080	-0.248	-0.464
H21	3.084	1.062	0.228	2.017	-1.093	-0.163
H22	-1.308	-0.487	1.546	0.059	-0.145	-0.195
H23	-2.061	3.295	1.762	-0.061	-0.227	-0.087

Bond to hydrogen, length, relaxed length, force on H away from its neighbour:
C1–H13 1.123 1.087 -0.927
C1–H14 1.095 1.086 -0.225
C1–H15 1.077 1.083 0.176
C5–H16 1.074 1.091 0.502
C5–H17 1.113 1.090 -0.647
C6–H18 1.095 1.093 0.014
C7–H19 1.109 1.090 -0.605
C7–H20 1.104 1.087 -0.525
C7–H21 1.029 1.090 2.293
O11–H22 0.971 0.976 0.242
O12–H23 0.966 0.961 -0.248

C=CC[C@@H](N)COC(C)=O

Energy above the relaxed shape: 0.257 eV

atom	x (Å)	y (Å)	z (Å)	Fx (eV/Å)	Fy (eV/Å)	Fz (eV/Å)
C1	-0.500	-1.739	3.476	-0.021	0.022	-0.043
C2	-1.059	-1.331	2.337	0.003	-0.023	0.039
C3	-0.481	-1.570	0.977	0.004	-0.002	0.083
C4	-0.021	-0.270	0.322	0.704	-0.531	-0.342
N5	1.088	0.287	1.088	-0.034	0.043	0.167
C6	0.528	-0.602	-1.083	-5.368	3.213	-0.404
O7	0.860	0.663	-1.744	0.624	-0.396	0.096
C8	-0.123	1.345	-2.363	-0.020	-0.353	0.193
C9	0.418	2.581	-3.017	0.052	-0.010	0.001
O10	-1.274	0.992	-2.382	-0.041	-0.023	-0.023
H11	-0.952	-1.527	4.433	-0.007	0.004	0.015
H12	0.423	-2.303	3.472	0.016	-0.012	0.005
H13	-1.983	-0.763	2.374	-0.003	-0.001	0.000
H14	-1.233	-2.036	0.336	-0.007	0.008	-0.007
H15	0.373	-2.246	1.052	-0.007	-0.002	0.009
H16	-0.883	0.406	0.252	0.109	-0.064	-0.279
H17	1.383	1.167	0.686	-0.007	0.004	-0.009
H18	0.798	0.468	2.041	0.023	0.010	0.001
H19	1.353	-1.167	-1.055	3.048	-1.913	0.055
H20	-0.324	-1.033	-1.671	0.960	0.013	0.418
H21	-0.398	3.143	-3.457	-0.010	-0.003	0.002
H22	0.944	3.187	-2.285	0.002	0.009	0.006
H23	1.135	2.299	-3.787	-0.022	0.003	0.019

Bond to hydrogen, length, relaxed length, force on H away from its neighbour:
C1–H11 1.079 1.079 0.017
C1–H12 1.082 1.082 0.020
C2–H13 1.085 1.085 0.002
C3–H14 1.092 1.092 0.006
C3–H15 1.092 1.092 -0.004
C4–H16 1.098 1.098 -0.107
N5–H17 1.011 1.011 0.005
N5–H18 1.012 1.012 -0.004
C6–H19 1.000 1.088 3.596
C6–H20 1.121 1.088 -0.954
C9–H21 1.084 1.084 0.005
C9–H22 1.086 1.086 0.010
C9–H23 1.089 1.089 -0.029

O=C(O)/C=N/Cc1ccccc1

Energy above the relaxed shape: 1.179 eV

atom	x (Å)	y (Å)	z (Å)	Fx (eV/Å)	Fy (eV/Å)	Fz (eV/Å)
O1	3.598	-3.030	-0.445	-0.340	1.201	0.023
C2	3.168	-1.888	-0.493	-0.127	-2.654	-0.491
O3	3.812	-0.837	-0.136	-0.082	3.162	0.231
C4	1.798	-1.622	-0.986	-1.787	-2.645	-0.120
N5	1.313	-0.466	-0.988	1.723	0.473	0.413
C6	-0.011	-0.198	-1.403	-0.377	-3.130	-1.673
C7	-0.763	0.412	-0.350	-1.668	-0.666	1.244
C8	-0.683	1.697	0.011	2.084	4.563	0.242
C9	-1.329	2.344	1.091	-0.798	-4.195	-1.419
C10	-2.202	1.504	1.767	-2.575	-0.308	2.497
C11	-2.424	0.120	1.461	2.137	1.965	-1.083
C12	-1.633	-0.345	0.373	-3.031	-3.226	2.239
H13	3.162	-0.063	-0.315	1.267	-1.317	0.430
H14	1.215	-2.600	-1.197	0.743	1.610	-0.010
H15	0.078	0.434	-2.232	-0.015	1.077	-1.368
H16	-0.522	-1.175	-1.774	0.629	1.479	0.607
H17	0.045	2.344	-0.514	-0.431	-0.442	-0.020
H18	-1.269	3.356	1.267	0.348	1.865	0.416
H19	-2.863	1.907	2.617	1.238	-0.394	-1.282
H20	-3.070	-0.529	2.063	0.290	0.444	-0.491
H21	-1.848	-1.436	0.191	0.775	1.138	-0.384

Bond to hydrogen, length, relaxed length, force on H away from its neighbour:
O3–H13 1.026 0.973 -1.870
C4–H14 1.158 1.089 -1.732
C6–H15 1.046 1.090 1.733
C6–H16 1.163 1.094 -1.712
C8–H17 1.106 1.082 -0.533
C9–H18 1.029 1.080 1.926
C10–H19 1.150 1.080 -1.798
C11–H20 1.096 1.080 -0.704
C12–H21 1.127 1.083 -1.188

C#C/C(=C/C(F)(F)F)C1CC1

Energy above the relaxed shape: 4.831 eV

atom	x (Å)	y (Å)	z (Å)	Fx (eV/Å)	Fy (eV/Å)	Fz (eV/Å)
C1	-2.174	-0.119	-2.531	8.536	-0.252	5.950
C2	-1.177	-0.068	-1.741	-2.570	0.611	-2.324
C3	0.051	-0.051	-0.812	-7.040	1.650	-1.736
C4	0.761	-1.063	-1.083	6.116	1.969	9.118
C5	2.101	-1.231	0.017	1.020	2.482	-8.247
F6	1.879	-1.882	0.997	-2.167	-3.439	6.549
F7	3.120	-1.928	-0.625	-0.632	0.221	-0.651
F8	2.695	-0.076	0.315	-0.499	0.656	0.317
C9	-0.073	0.933	0.307	5.847	0.224	-5.199
C10	-0.052	0.457	1.698	0.709	2.302	2.880
C11	-1.192	1.124	1.069	-7.470	3.967	0.336
H12	-3.021	0.036	-2.966	-4.493	0.566	-2.575
H13	0.969	-1.619	-1.804	0.588	-4.678	-6.410
H14	0.470	1.866	-0.199	-0.651	-1.671	2.151
H15	0.393	1.091	2.449	0.591	0.427	-0.233
H16	-0.128	-0.469	2.216	-0.199	-1.272	-1.075
H17	-2.107	0.560	0.754	0.901	0.353	0.633
H18	-1.573	2.412	1.139	1.413	-4.117	0.520

Bond to hydrogen, length, relaxed length, force on H away from its neighbour:
C1–H12 0.965 1.062 5.197
C4–H13 0.934 1.080 7.864
C9–H14 1.192 1.081 -2.517
C10–H15 1.079 1.079 0.333
C10–H16 1.064 1.079 0.598
C11–H17 1.120 1.080 -1.092
C11–H18 1.345 1.079 -4.316